Bonds broken and formed (calculated, isolated molecules, 298.15 K, bond dissociation enthalpies in kcal/mol, machine-learned potential, ±0.6 kcal/mol)

CC(=O)NCC(=O)C=CCC(C)C + chlorine (ClCl) → hydrogen chloride (Cl) + CC(=O)NCC(=O)C=CCC(C)(C)Cl
Broken: H-C in CC(=O)NCC(=O)C=CCC(C)C 97.2, Cl-Cl in chlorine (ClCl) 57.8
Formed: H-Cl in hydrogen chloride (Cl) 103.0, C-Cl in CC(=O)NCC(=O)C=CCC(C)(C)Cl 84.2
ΔH = 155.0 - 187.2 = -32.2 kcal/mol